Tautomers (computed, isolated molecules, 298.15 K, ±3 kJ/mol)

tautomer A: tautomer B, ΔH (A to B) (kJ/mol), ΔG (A to B) (kJ/mol)
- COC(=C(N)O)N(CN)c1cc(Br)c(Cl)c(CO)c1: COC(C(N)=O)N(CN)c1cc(Br)c(Cl)c(CO)c1, -86, -83
- COC(C(=N)O)N(CN)c1cc(Br)c(Cl)c(CO)c1: COC(C(N)=O)N(CN)c1cc(Br)c(Cl)c(CO)c1, -55, -56
- COC(C)(C#Cc1nc[nH]n1)CS(C)(=O)=O: COC(C)(C#Cc1nnc[nH]1)CS(C)(=O)=O, 3, 5
- COC(C)(C#Cc1ncn[nH]1)CS(C)(=O)=O: COC(C)(C#Cc1nnc[nH]1)CS(C)(=O)=O, 19, 19